Calculated positions (Å) and forces (kcal/mol/Å, ±0.2), distorted molecules. Atoms in the order of the SMILES, hydrogens last

**COC[C@@H]1C(=O)NC(=O)[C@H]1C(C)(C)C**

Energy above the relaxed shape: 189.4 kcal/mol

atom x y z Fx Fy Fz
C1 -3.589 -1.345 0.157 -105.6 -184.4 -123.4
O2 -2.608 -0.619 0.179 220.1 119.4 54.3
C3 -1.405 -1.260 0.764 -30.6 -104.1 -86.4
C4 -0.281 -0.374 1.063 -51.6 31.3 -42.3
C5 -0.870 0.666 2.036 30.5 -184.1 109.5
O6 -1.248 0.162 3.129 -5.2 66.9 -47.0
N7 -0.512 1.835 1.636 -47.4 84.1 126.7
C8 0.009 1.807 0.440 -34.4 271.0 -101.8
O9 0.102 3.135 -0.063 15.5 -166.1 33.9
C10 -0.050 0.514 -0.171 145.3 3.3 76.0
C11 1.339 0.337 -0.754 138.6 -50.7 6.8
C12 1.782 1.159 -1.977 -124.5 -26.9 -34.7
C13 2.686 0.652 0.186 -144.1 -16.1 49.2
C14 1.517 -1.161 -1.045 45.2 86.8 -205.4
H15 -4.330 -0.939 -0.386 -71.2 50.8 -25.8
H16 -3.492 -2.263 -0.800 8.3 29.9 47.8
H17 -3.987 -1.958 0.877 -5.8 -19.9 65.5
H18 -1.060 -2.187 -0.066 -19.7 61.2 41.3
H19 -1.762 -1.894 1.548 -0.7 3.3 23.9
H20 0.586 -0.962 1.352 -2.4 10.8 12.3
H21 -0.792 2.626 2.355 29.3 -30.8 -64.7
H22 -0.668 0.428 -0.923 -85.2 -6.4 -82.8
H23 1.543 2.203 -1.794 16.9 4.2 -3.0
H24 2.683 0.876 -2.475 18.2 1.6 9.9
H25 0.943 0.820 -2.730 32.3 21.3 12.5
H26 3.602 0.473 -0.172 67.9 -17.7 -49.5
H27 2.575 0.092 1.107 4.1 -6.6 8.8
H28 2.545 1.644 0.466 8.4 46.1 10.4
H29 0.761 -1.472 -1.845 16.4 10.5 15.7
H30 2.595 -1.318 -1.670 -63.1 8.7 42.2
H31 1.449 -1.877 -0.417 -5.5 -97.5 120.0

**CS[C@@H]1C=CCC[C@@H]1C=O**

Energy above the relaxed shape: 82.0 kcal/mol

atom x y z Fx Fy Fz
C1 -0.049 0.076 2.413 -31.7 -159.6 37.7
S2 1.504 -0.567 1.723 -15.0 14.2 -12.6
C3 1.341 -0.092 -0.142 1.6 -63.1 41.9
C4 1.075 1.335 -0.187 149.1 -17.0 57.1
C5 0.133 1.928 -0.765 -131.2 -2.1 -59.6
C6 -1.051 1.082 -1.336 -13.4 112.1 -23.0
C7 -1.074 -0.242 -0.771 -133.2 -68.3 33.5
C8 0.208 -0.862 -0.844 90.1 -82.8 3.2
C9 0.225 -2.425 -0.228 -157.8 161.8 -44.0
O10 -0.810 -2.869 0.149 -13.8 -30.6 10.6
H11 -0.289 1.009 2.143 -21.6 76.6 -25.3
H12 0.008 -0.067 3.498 12.5 15.1 -1.9
H13 -0.976 -0.775 2.277 53.1 58.3 -7.6
H14 2.373 -0.574 -0.396 -37.9 37.6 -4.8
H15 1.884 1.881 0.309 -6.5 6.1 -5.2
H16 -0.007 2.964 -0.840 4.6 29.6 3.6
H17 -2.025 1.741 -1.165 41.8 -37.3 -7.2
H18 -0.880 1.092 -2.440 -9.1 -7.1 13.8
H19 -1.489 -0.268 0.410 23.2 3.2 -78.5
H20 -1.915 -0.943 -1.456 52.2 41.3 50.7
H21 0.644 -0.888 -1.868 -18.9 -6.5 1.2
H22 1.102 -2.762 -0.152 161.8 -81.4 16.1

**CC(=O)COS(C)(=O)=O**

Energy above the relaxed shape: 22.8 kcal/mol

atom x y z Fx Fy Fz
C1 1.440 2.260 0.444 60.6 -31.9 -49.1
C2 0.412 1.333 -0.016 -6.4 -39.2 -64.3
O3 0.256 1.102 -1.231 -2.3 10.3 54.7
C4 -0.315 0.568 1.052 -25.0 29.6 13.0
O5 -1.236 -0.403 0.651 3.7 -14.4 -15.6
S6 -0.579 -1.775 0.142 -86.8 -85.6 87.6
C7 -1.029 -1.703 -1.497 -27.1 -82.8 -37.2
O8 0.835 -1.739 0.286 3.2 3.8 -0.1
O9 -1.403 -2.861 0.877 72.0 88.8 -69.1
H10 2.315 1.674 0.820 -15.7 4.5 -6.7
H11 1.801 2.810 -0.430 -2.8 1.7 7.0
H12 1.182 2.873 1.202 -25.4 47.5 55.7
H13 -0.950 1.290 1.580 5.9 1.4 2.1
H14 0.337 0.128 1.769 21.0 -0.3 11.2
H15 -0.635 -2.691 -1.914 -12.9 26.4 11.1
H16 -2.133 -1.720 -1.645 20.6 4.2 10.5
H17 -0.560 -0.945 -2.031 17.6 36.0 -10.8

**COC(=O)[C@@H]1CCC[C@H]1C(=O)OO**

Energy above the relaxed shape: 160.5 kcal/mol

atom x y z Fx Fy Fz
C1 -0.821 2.189 3.164 -78.9 -304.1 157.2
O2 -0.209 1.023 2.407 39.5 6.0 137.7
C3 -0.545 1.002 1.197 139.8 -120.5 50.8
O4 -1.299 1.730 0.842 -193.7 169.1 -141.3
C5 0.289 0.023 0.521 -162.7 3.4 -127.5
C6 1.560 0.278 0.160 185.8 87.2 -20.3
C7 1.871 -0.512 -1.200 85.1 96.7 33.7
C8 0.724 -0.036 -2.058 1.7 -87.2 -60.5
C9 -0.418 -0.212 -1.003 6.9 69.6 -4.3
C10 -0.958 -1.552 -1.124 -122.8 243.8 -169.4
O11 -0.873 -2.459 -0.542 54.8 -257.2 160.2
O12 -2.164 -1.469 -2.099 49.4 -31.6 23.6
O13 -2.450 -2.873 -2.420 4.2 -32.4 50.6
H14 -1.896 1.870 3.269 22.7 40.2 -13.4
H15 -0.349 1.907 4.204 -21.6 24.1 -40.6
H16 -0.397 2.900 2.815 87.1 220.6 -100.3
H17 0.291 -0.869 0.934 -17.7 -96.3 56.4
H18 2.205 0.041 1.075 -0.7 4.6 -36.8
H19 1.754 1.391 -0.059 -6.5 -30.7 7.0
H20 2.013 -1.459 -0.740 -7.2 -36.9 -26.1
H21 2.911 -0.039 -1.560 -47.0 -37.3 13.3
H22 0.621 -0.786 -3.139 -3.3 40.8 77.8
H23 0.931 0.902 -2.597 -9.4 2.0 26.9
H24 -1.179 0.606 -1.173 8.9 -31.5 6.9
H25 -2.236 -3.454 -1.535 -14.3 57.4 -61.6

**C=C/C=C(/C(=O)C1CC1)c1ccc(N)cc1**

Energy above the relaxed shape: 205.1 kcal/mol

atom x y z Fx Fy Fz
C1 1.641 2.027 3.667 44.4 -412.1 83.2
C2 1.325 1.302 2.626 -33.7 -83.5 -19.5
C3 0.703 1.861 1.449 36.4 -200.3 -12.7
C4 0.543 1.098 0.316 -60.1 66.8 18.0
C5 -0.023 1.927 -0.873 -53.6 -77.7 6.8
O6 0.257 3.061 -0.967 26.8 74.3 -11.4
C7 -1.176 1.361 -1.840 111.6 -94.6 103.3
C8 -0.818 1.722 -3.265 -74.5 -76.8 -10.6
C9 -1.959 2.309 -2.473 -97.6 -110.1 -83.1
C10 0.246 -0.286 0.346 22.2 -48.0 -50.1
C11 -0.469 -1.067 1.197 -52.8 -39.6 105.0
C12 -0.594 -2.506 1.226 61.3 148.2 -70.9
C13 0.066 -3.137 0.232 -11.3 -109.5 -46.7
N14 -0.227 -4.575 0.185 134.9 145.8 -383.5
C15 0.702 -2.572 -0.846 -71.7 200.1 135.1
C16 0.737 -0.983 -0.719 13.4 -151.9 -15.3
H17 1.651 2.872 3.638 -1.6 395.4 -0.5
H18 2.085 1.410 4.568 -19.8 42.3 -39.7
H19 1.419 0.134 2.670 -3.6 55.6 -2.2
H20 0.775 2.783 1.335 3.4 192.4 -21.2
H21 -1.463 0.256 -1.565 5.4 57.9 -19.0
H22 -1.146 0.784 -3.901 29.6 61.1 12.7
H23 -0.016 2.371 -3.362 35.6 12.3 -16.7
H24 -2.001 3.235 -2.207 3.2 126.0 35.3
H25 -2.970 1.836 -2.707 29.0 26.7 0.7
H26 -0.931 -0.577 2.074 3.3 -1.7 -12.7
H27 -1.024 -3.064 1.915 -52.9 -41.7 75.6
H28 0.761 -5.117 -0.499 -94.4 44.1 67.6
H29 -0.289 -4.980 0.903 -19.4 -166.6 308.0
H30 1.204 -2.936 -1.579 64.2 -64.0 -100.9
H31 1.370 -0.583 -1.428 22.2 29.3 -34.4

**CC#C[C@@H](F)CP(C)C**

Energy above the relaxed shape: 72.9 kcal/mol

atom x y z Fx Fy Fz
C1 0.187 -3.434 -1.408 -104.4 31.4 67.6
C2 0.625 -2.223 -0.446 -168.3 -360.0 -283.0
C3 1.097 -1.485 0.193 146.5 280.6 233.7
C4 1.604 -0.441 1.078 -76.9 -2.4 2.7
F5 2.902 -0.415 0.904 75.6 13.5 1.7
C6 1.002 0.948 0.825 2.0 27.2 -73.2
P7 -0.853 1.217 0.952 -9.8 -44.4 48.3
C8 -1.039 3.008 0.828 89.8 -55.3 4.2
C9 -1.482 0.660 -0.624 -27.5 47.8 -23.7
H10 -0.913 -3.026 -1.787 66.6 -30.2 9.7
H11 0.834 -3.666 -2.194 24.7 9.6 -28.2
H12 -0.070 -4.513 -0.939 17.1 65.8 -6.2
H13 1.350 -0.739 2.095 5.0 1.2 6.6
H14 1.255 1.255 -0.300 -2.8 -14.1 49.7
H15 1.508 1.678 1.462 -2.0 -2.2 1.6
H16 -0.638 3.209 -0.118 19.1 30.8 -26.4
H17 -1.980 3.283 0.906 -104.1 25.6 5.9
H18 -0.510 3.336 1.695 15.2 20.6 4.0
H19 -2.571 0.829 -0.788 15.1 18.6 10.6
H20 -1.501 -0.339 -0.798 15.9 -75.9 3.9
H21 -0.934 1.059 -1.463 3.3 12.0 -9.9

**CCC(CC)=NO**

Energy above the relaxed shape: 3.7 kcal/mol

atom x y z Fx Fy Fz
C1 1.811 -1.746 0.302 52.7 -4.7 -9.5
C2 1.270 -0.507 -0.389 3.1 -0.1 -1.0
C3 -0.199 -0.264 -0.218 -1.0 -0.4 0.3
C4 -0.778 1.002 -0.780 0.2 -0.5 0.1
C5 -0.881 2.084 0.295 -0.6 0.8 -0.3
N6 -0.871 -1.139 0.427 -0.1 0.3 -0.1
O7 -2.232 -0.773 0.522 0.7 0.7 -0.5
H8 2.987 -1.850 0.104 -59.9 5.0 10.2
H9 1.641 -1.698 1.375 2.3 -0.1 0.1
H10 1.316 -2.643 -0.066 2.5 0.0 -0.4
H11 1.795 0.385 -0.034 -0.1 0.2 0.1
H12 1.473 -0.552 -1.463 -0.1 0.1 0.0
H13 -1.765 0.796 -1.191 0.1 0.1 0.1
H14 -0.136 1.345 -1.592 0.0 0.1 -0.1
H15 -1.279 3.007 -0.126 0.2 -0.4 0.2
H16 0.096 2.304 0.723 0.2 0.0 0.1
H17 -1.541 1.759 1.096 0.1 -0.1 0.0
H18 -2.601 -1.518 0.998 -0.3 -0.8 0.5